## Geometry (calculated, gas phase, Å, at the energy minimum)

34
C10H13N7O4
C 2.31 -0.24 -1.05
C 0.11 2.74 -0.99
C -0.75 -1.63 0.61
N 1.12 0.44 -0.77
C 0.17 -3.99 -0.00
H 0.19 4.07 0.72
C -0.56 3.61 0.06
H -1.74 1.70 2.42
O -2.48 -0.21 1.28
N -0.44 0.76 1.12
N -2.92 -2.42 -0.13
H -3.41 -1.69 0.36
H -1.13 4.40 -0.42
N -1.14 -3.83 -0.23
C 1.19 1.85 -0.43
H 2.36 -1.29 -0.78
O -3.70 -3.50 -0.51
H -0.65 2.13 -1.48
H 0.55 3.38 -1.76
H 0.59 -4.95 -0.26
N 1.01 -3.12 0.52
H 1.68 0.57 1.31
N 0.51 -1.91 0.83
O 4.31 -0.53 -1.92
H -0.11 2.43 2.27
O -1.50 2.89 0.84
H -3.04 -4.21 -0.62
H 2.19 2.27 -0.40
C -0.95 1.98 1.73
C 0.90 0.82 0.61
C -1.28 -0.30 1.02
H 4.94 0.03 -2.37
C -1.63 -2.63 0.09
N 3.26 0.37 -1.65

Structure: O=C(c1nncnc1NO)N1COCC[C@H]2[C@@H]1N2/C=N/O